Enthalpies of isomers (computed, gas phase, 298.15 K)

C9H11NO3 (±0.2 kcal/mol)

isomer	relative enthalpy (kcal/mol)
CC(=O)CC/C(=N/O)c1ccco1	0.0
CC(=O)CC/C(=N\O)c1ccco1	1.3

C14H16N2O4S (±0.9 kcal/mol)

isomer	relative enthalpy (kcal/mol)
NC(=O)c1ccccc1OC(=O)[C@@H]1C[C@@H]2OCSC[C@@H]2N1	0.0
CCOc1ccc(C(=O)Nc2ccc[nH]2)cc1S(C)(=O)=O	15.2
CS(=O)(=O)c1c(N)cccc1OCc1ccnc(CO)c1	24.2
C=Cc1ccc(S(=O)(=O)Nc2cocc2OCC)c(N)c1	47.8
COc1cc(Oc2cccc(NN)c2)ccc1S(C)(=O)=O	55.4

C4H9O5P (±0.2 kcal/mol)

isomer	relative enthalpy (kcal/mol)
O=P(O)(O)O/C=C\CCO	0.0
O=P(O)(O)O/C=C/CCO	4.4

C11H14N4O4S2 (±0.3 kcal/mol)

isomer	relative enthalpy (kcal/mol)
C#C[C@@]1(S(=O)(=O)Nc2cncc(OC)n2)N[C@@H](OC)CS1	0.0
C#C[C@@]1(S(=O)(=O)Nc2cncc(OC)n2)N[C@H](OC)CS1	0.4

C7H11ClO (±0.19 kcal/mol)

isomer	relative enthalpy (kcal/mol)
CC(=O)C[C@@H]1C[C@H]1CCl	0.0
CC(=O)C[C@@H]1C[C@@H]1CCl	0.9

C16H21NO (±0.3 kcal/mol)

isomer	relative enthalpy (kcal/mol)
O=C(Cc1ccccc1)[C@@]12CCCC[C@@H]1CCN2	0.0
O=C(Cc1ccccc1)[C@@]12CCCC[C@H]1CCN2	4.1

C15H26N6O2 (±1 kcal/mol)

isomer	relative enthalpy (kcal/mol)
CC(C)(C)[C@@H]1[C@H]2CCCN(CO)[C@]21C(=O)Nc1cnc(NN)[nH]1	0.0
C=C[C@@H]1CCC[C@]1(/C=N/O)CN1C[C@@H](N(N)C#N)[C@@H](O)[C@H]1NC	70.0

C5H9NO3 (±0.19 kcal/mol)

isomer	relative enthalpy (kcal/mol)
C[C@@H]1C[C@@H]([N+](=O)[O-])CO1	0.0
C[C@@H]1C[C@H]([N+](=O)[O-])CO1	0.5